Isomers (computed, gas phase, 298.15 K)

C4H5FN2O (±0.016 eV)

{"isomer": "NCc1coc(F)n1", "relative_enthalpy_ev": 0.000}
{"isomer": "NCc1nc(F)co1", "relative_enthalpy_ev": 0.031}
{"isomer": "CNc1cnc(F)o1", "relative_enthalpy_ev": 0.180}
{"isomer": "NCc1cc(F)no1", "relative_enthalpy_ev": 1.061}

C7H10O3 (±0.009 eV)

{"isomer": "C=CO[C@H](O)/C=C/[C@@H]1CO1", "relative_enthalpy_ev": 0.000}
{"isomer": "C=CO[C@H](O)/C=C/[C@H]1CO1", "relative_enthalpy_ev": 0.030}
{"isomer": "C=CO[C@H](O)/C=C\\[C@H]1CO1", "relative_enthalpy_ev": 0.068}
{"isomer": "C=CO[C@H](O)/C=C\\[C@@H]1CO1", "relative_enthalpy_ev": 0.099}

C10H11FO2 (±0.02 eV)

{"isomer": "COC(=O)[C@H](CF)c1ccccc1", "relative_enthalpy_ev": 0.000}
{"isomer": "Fc1ccc(COC[C@H]2CO2)cc1", "relative_enthalpy_ev": 1.960}

C11H13NO2 (±0.01 eV)

{"isomer": "C#CC[C@H](O)[C@@H](O)Cc1ccncc1", "relative_enthalpy_ev": 0.000}
{"isomer": "C#CC[C@H](O)[C@H](O)Cc1ccncc1", "relative_enthalpy_ev": 0.002}

C8H5F3N2 (±0.02 eV)

{"isomer": "FC(F)(F)c1ccc2nc[nH]c2c1", "relative_enthalpy_ev": 0.000}
{"isomer": "N#CCc1ncccc1C(F)(F)F", "relative_enthalpy_ev": 0.829}
{"isomer": "N#CCc1cccnc1C(F)(F)F", "relative_enthalpy_ev": 0.875}
{"isomer": "[N-]=[N+]=Cc1ccc(C(F)(F)F)cc1", "relative_enthalpy_ev": 1.855}

C9H15O3P (±0.01 eV)

{"isomer": "C=C(CO/C=C/P(C)C)OC(C)=O", "relative_enthalpy_ev": 0.000}
{"isomer": "C=C(CO/C=C\\P(C)C)OC(C)=O", "relative_enthalpy_ev": 0.108}